Geometry and vibrations (computed, gas phase, Å, at the energy minimum)

NCc1cc(S)n[nH]1, C4H7N3S:

15
NCc1cc(S)n[nH]1 C4H7N3S
H 1.2071 -0.9540 1.7228
C 0.7412 -0.9094 0.7551
C 0.8396 -1.8388 -0.3032
H -0.9884 0.2348 -1.6223
C -0.6407 1.3248 0.8713
H 1.4106 -3.6814 -1.5222
H -1.4601 3.0682 0.1802
N -0.9170 2.2988 -0.1847
N -0.4252 -0.2965 -0.9836
N 0.1363 -1.4638 -1.3651
H -0.0518 2.6869 -0.5370
H 0.0517 1.6761 1.6409
C -0.0906 0.0754 0.2670
H -1.5855 1.0999 1.3677
S 1.7729 -3.3210 -0.2870

Harmonic vibrations (cm^-1): 67, 140, 148, 192, 250, 294, 330, 419, 523, 569, 668, 687, 713, 787, 867, 910, 977, 992, 1034, 1074, 1132, 1171, 1185, 1281, 1316, 1390, 1421, 1436, 1502, 1521, 1607, 1662, 2718, 3021, 3071, 3269, 3511, 3600, 3675
Zero-point energy: 3.170 eV
Entropy at 298.15 K (vibrations below 60 cm^-1 counted as 60): 375.4 J/(mol K)
Rotational constants (GHz): 6.565, 0.850, 0.768

Nc1cc(S)n[nH]1, C3H5N3S:

12
Nc1cc(S)n[nH]1 C3H5N3S
H -0.5794 -2.6322 -0.5457
C 0.1278 -0.7809 -0.2943
C -0.3284 1.1641 0.6270
N 0.8996 1.2949 0.1515
H -1.8525 -0.4839 0.6270
H -0.1346 3.3347 1.2965
H 2.0765 -0.1123 -0.7582
H 0.4128 -2.1340 -1.7591
S -1.1457 2.4740 1.4526
N 0.2406 -2.0902 -0.7655
C -0.8742 -0.1163 0.3771
N 1.1575 0.0822 -0.4089

Harmonic vibrations (cm^-1): 132, 159, 176, 228, 326, 401, 450, 462, 652, 680, 718, 744, 790, 911, 974, 1049, 1114, 1155, 1165, 1322, 1425, 1435, 1536, 1621, 1668, 2716, 3271, 3544, 3642, 3690
Zero-point energy: 2.365 eV
Entropy at 298.15 K (vibrations below 60 cm^-1 counted as 60): 349.4 J/(mol K)
Rotational constants (GHz): 7.262, 1.320, 1.120